## Reaction energies (calculated, gas phase, 298.15 K, ±3 kJ/mol)

reaction: type | heat of reaction (kJ/mol)
- C#CCC(O)(CN)OC + chlorine (ClCl) ⇌ C#CC(Cl)C(O)(CN)OC + hydrogen chloride (Cl): chlorination of a saturated carbon | -111.7